Proton affinities, computed (isolated molecules, 298.15 K, from a machine-learned potential, ±0.6 kcal/mol):

**C=CC=C(Cl)C(=O)c1ccc(F)cc1**

ion formed: atom | proton affinity (kcal/mol)
C=CC=C(Cl)C(=[OH+])c1ccc(F)cc1: O | 210.3

**CCc1cccc(C(=O)NCOC)c1**

CCc1cccc(C(=[OH+])NCOC)c1: O | 216.9

**COC(CC#N)(CCC(C)=O)OC**

COC(CC#N)(CCC(C)=[OH+])OC: O | 212.7
COC(CC#[NH+])(CCC(C)=O)OC: N | 203.1

**CC(CO)Cc1ccccc1**

CC(C[OH2+])Cc1ccccc1: O | 201.0

**COC(=O)c1ccc2ccc(Cl)nc2c1**

COC(=O)c1ccc2ccc(Cl)[nH+]c2c1: N | 219.8
COC(=[OH+])c1ccc2ccc(Cl)nc2c1: O | 201.6
C[OH+]C(=O)c1ccc2ccc(Cl)nc2c1: O | 181.0